Distorted molecules, calculated positions (Å) and forces (meV/Å, ±9). Atoms in the order of the SMILES, hydrogens last

**N#C[C@@H](CS)CCl**

Energy above the relaxed shape: 4429 meV

atom x y z Fx Fy Fz
N1 2.352 1.236 0.689 2829 1652 1819
C2 1.468 0.819 0.123 -4120 -3639 -2741
C3 0.216 -0.067 -0.601 7521 19631 -8482
C4 -0.107 -1.059 0.024 -2615 -18835 5768
S5 -0.556 -1.207 1.760 -630 453 -154
C6 -0.799 1.121 -0.505 -2244 -230 -398
Cl7 -2.297 0.377 -1.267 -452 489 -543
H8 0.602 0.016 -1.740 -1018 -1262 2516
H9 0.773 -1.999 -0.149 -2441 2489 367
H10 -1.025 -1.469 -0.536 1164 89 975
H11 0.583 -0.733 2.217 600 247 308
H12 -1.218 1.107 0.564 1302 1169 -1441
H13 -0.638 2.112 -1.143 107 -2253 2004

**COC(=O)CC(O)(C#N)C#N**

Energy above the relaxed shape: 301 meV

atom x y z Fx Fy Fz
C1 -2.720 -0.515 1.206 -847 231 -360
O2 -1.854 -0.541 0.091 699 127 -300
C3 -0.713 0.129 0.282 -645 -1778 -2510
O4 -0.425 0.687 1.277 604 1264 2107
C5 0.140 0.068 -0.972 786 675 321
C6 1.657 0.306 -0.588 -1928 1348 -1121
O7 1.815 1.546 0.040 1720 -22 -1605
C8 2.066 -0.798 0.217 1866 -3729 3021
N9 2.403 -1.700 0.912 -1026 2438 -1930
C10 2.407 0.346 -1.845 1250 -119 -1543
N11 3.004 0.335 -2.851 -905 47 1359
H12 -3.589 -1.058 0.889 -343 -260 -4
H13 -2.997 0.498 1.433 -81 429 176
H14 -2.281 -0.966 2.059 485 -418 709
H15 0.060 -0.872 -1.510 -311 31 31
H16 -0.165 0.916 -1.597 106 -314 -69
H17 1.202 1.567 0.738 -1432 47 1720

**CP(C)[C@@H]1COC(=O)[C@@H]1c1ccco1**

Energy above the relaxed shape: 4305 meV

atom x y z Fx Fy Fz
C1 -1.009 -2.215 -2.191 -1146 -1426 3849
P2 -1.052 -1.064 -0.711 393 2597 -1040
C3 -1.917 0.509 -1.600 -298 -4536 1707
C4 0.723 -0.267 -0.911 -1945 -2941 -759
C5 1.736 -1.356 -0.357 3009 3701 -12316
O6 2.856 -0.634 -0.041 1595 2015 1038
C7 2.491 0.670 0.090 2538 2567 2811
O8 3.233 1.605 0.377 -333 -2122 -828
C9 1.048 0.853 -0.005 -3982 3208 -428
C10 0.133 0.935 1.379 3295 5629 -12671
C11 -0.657 1.871 1.803 -2397 3084 297
C12 -0.943 1.456 3.102 -992 -805 2502
C13 -0.200 0.321 3.293 -598 -1051 1236
O14 0.478 0.074 2.093 1806 -8254 9089
H15 -0.609 -1.699 -2.975 1077 745 -2366
H16 -2.040 -2.556 -2.314 122 214 -439
H17 -0.469 -3.115 -1.804 -20 793 -839
H18 -1.963 1.362 -1.058 383 2487 1959
H19 -1.391 0.603 -2.465 1163 479 -2615
H20 -2.922 0.189 -1.729 -869 -247 -618
H21 0.856 -0.005 -2.013 175 -430 1417
H22 2.078 -1.956 -1.331 -1105 302 2591
H23 1.324 -1.773 0.346 -3708 -5056 7447
H24 0.848 1.860 -0.523 439 -1391 801
H25 -1.000 2.771 1.329 84 -112 -238
H26 -1.691 1.855 3.831 1070 -338 -851
H27 -0.205 -0.486 4.049 243 888 -737

**C[S@@](=O)[C@H](Cl)CCF**

Energy above the relaxed shape: 591 meV

atom x y z Fx Fy Fz
C1 -0.642 -1.204 -2.377 -54 -1239 -1545
S2 0.300 0.111 -1.709 -192 1909 -416
O3 -0.376 1.410 -2.114 710 -1572 509
C4 -0.105 -0.177 0.049 2741 -1200 -129
Cl5 -1.755 -0.240 0.321 -2280 -37 594
C6 0.593 0.888 0.834 -229 1237 1818
C7 0.560 0.659 2.361 -1791 -55 2108
F8 1.142 -0.585 2.790 -471 1069 -1106
H9 -0.561 -1.172 -3.490 212 161 835
H10 -1.686 -1.106 -2.155 -456 155 344
H11 -0.268 -2.190 -2.049 -47 528 41
H12 0.390 -1.138 0.329 -541 385 -420
H13 0.099 1.865 0.597 577 -631 360
H14 1.643 0.942 0.631 573 16 -865
H15 1.062 1.423 3.037 -395 -645 -1497
H16 -0.535 0.623 2.730 1641 -82 -632